Conformers (calculated, isolated molecules, atoms numbered as in the SMILES, hydrogens last, ±0.4 kJ/mol)

OCc1coc(Br)n1

conformer  shape                              energy above the lowest (kJ/mol)
1          H9-O1-C2-C3 53°; O1-C2-C3-C4 120°  0.00
2          H9-O1-C2-C3 -179°; O1-C2-C3-C4 1°  3.17

C=C(C)/C(C)=C\CC#N

conformer  shape                                energy above the lowest (kJ/mol)
1          C1-C2-C4-C5 127°; C4-C6-C7-C8 105°   0.00
2          C1-C2-C4-C5 -125°; C4-C6-C7-C8 129°  1.55

N#Cc1nonc1O[C@@H]1CCCCCSC1

conformer  shape                               energy above the lowest (kJ/mol)
1          N6-C7-O8-C9 0°; C7-O8-C9-C10 -74°   0.00
2          N6-C7-O8-C9 1°; C7-O8-C9-C10 -157°  0.53
3          N6-C7-O8-C9 -5°; C7-O8-C9-C10 -79°  1.15
4          N6-C7-O8-C9 -2°; C7-O8-C9-C10 -79°  3.90
5          N6-C7-O8-C9 -1°; C7-O8-C9-C10 61°   8.08

CC(C)/C=C(/[SiH3])C1CC1

conformer  shape                                 energy above the lowest (kJ/mol)
1          C1-C2-C4-C5 116°; C4-C5-C7-C8 -58°    0.00
2          C1-C2-C4-C5 122°; C4-C5-C7-C8 -68°    0.26
3          C1-C2-C4-C5 -114°; C4-C5-C7-C8 -151°  0.66
4          C1-C2-C4-C5 120°; C4-C5-C7-C8 -37°    9.71

CC(=O)CC/C=C/[N+](=O)[O-]

conformer  shape                                                                    energy above the lowest (kJ/mol)
1          C1-C2-C4-C5 165°; C2-C4-C5-C6 -73°; C4-C5-C6-C7 108°; C6-C7-N8-O9 2°     0.00
2          C1-C2-C4-C5 -173°; C2-C4-C5-C6 69°; C4-C5-C6-C7 119°; C6-C7-N8-O9 -179°  0.35
3          C1-C2-C4-C5 -180°; C2-C4-C5-C6 178°; C4-C5-C6-C7 121°; C6-C7-N8-O9 1°    1.15
4          C1-C2-C4-C5 -180°; C2-C4-C5-C6 180°; C4-C5-C6-C7 0°; C6-C7-N8-O9 0°      1.72

CC(=O)CC/C=C\[N+](=O)[O-]

conformer  shape                                                                    energy above the lowest (kJ/mol)
1          C1-C2-C4-C5 -178°; C2-C4-C5-C6 63°; C4-C5-C6-C7 86°; C6-C7-N8-O9 164°    0.00
2          C1-C2-C4-C5 178°; C2-C4-C5-C6 -63°; C4-C5-C6-C7 -89°; C6-C7-N8-O9 -160°  0.02
3          C1-C2-C4-C5 174°; C2-C4-C5-C6 -62°; C4-C5-C6-C7 -87°; C6-C7-N8-O9 -163°  0.09
4          C1-C2-C4-C5 171°; C2-C4-C5-C6 176°; C4-C5-C6-C7 89°; C6-C7-N8-O9 -20°    5.21